Geometry and vibrations (computed, isolated molecules, Å, at the energy minimum):

**C#Cc1cnc(F)nc1, C6H3FN2**

Harmonic vibrations (cm^-1): 97, 138, 232, 420, 449, 452, 468, 532, 554, 638, 664, 680, 740, 810, 894, 971, 995, 1061, 1216, 1246, 1302, 1358, 1405, 1479, 1598, 1637, 2176, 3196, 3196, 3461
Zero-point energy: 48.7 kcal/mol
Entropy at 298.15 K (vibrations below 60 cm^-1 counted as 60): 343.5 J/(mol K)
Rotational constants (GHz): 6.118, 1.021, 0.875

12
C6H3FN2
C -0.921 2.013 -2.089
C 0.671 -1.468 1.526
F 1.070 -2.338 2.433
C -0.456 0.403 1.063
H -1.246 2.717 -2.814
H -1.057 1.235 1.405
N 1.062 -1.721 0.294
C 0.656 -0.838 -0.616
H 0.959 -1.015 -1.639
C -0.555 1.213 -1.264
N -0.059 -0.471 1.985
C -0.124 0.270 -0.285

**C=CCCO/C=C/C(C)C, C9H16O**

Harmonic vibrations (cm^-1): 40, 48, 76, 101, 107, 151, 207, 231, 258, 275, 297, 363, 374, 442, 452, 482, 620, 661, 811, 834, 879, 929, 941, 950, 960, 971, 972, 1002, 1018, 1038, 1099, 1139, 1161, 1188, 1209, 1231, 1251, 1293, 1304, 1316, 1331, 1344, 1347, 1396, 1400, 1418, 1424, 1462, 1493, 1496, 1496, 1508, 1516, 1526, 1696, 1705, 3003, 3026, 3026, 3030, 3043, 3049, 3097, 3101, 3103, 3116, 3118, 3140, 3148, 3168, 3189, 3237
Zero-point energy: 145.6 kcal/mol
Entropy at 298.15 K (vibrations below 60 cm^-1 counted as 60): 459.7 J/(mol K)
Rotational constants (GHz): 3.017, 0.418, 0.404

26
C9H16O
H 2.062 2.916 0.443
C 0.417 0.778 0.951
C -1.277 -2.732 -3.824
C 1.210 3.137 1.084
H -1.149 -1.155 -0.244
C -0.206 -1.361 -0.762
H 1.481 3.954 1.753
H -0.407 0.954 0.269
C -0.380 2.243 2.805
H -0.297 -2.827 -4.274
H -0.671 1.381 3.403
H -0.003 -0.527 -1.440
H 0.655 -2.837 -2.049
C 1.068 -0.388 0.959
H -2.130 -2.711 -4.487
H -1.248 2.560 2.225
H 0.391 3.481 0.449
C -0.287 -2.666 -1.528
O 0.842 -1.478 0.183
C -1.422 -2.651 -2.502
C 0.783 1.902 1.876
H 1.891 -0.572 1.637
H -0.418 -3.476 -0.807
H 1.629 1.574 2.487
H -0.114 3.059 3.479
H -2.419 -2.557 -2.086

**CCc1cccc2ccc(OC(C)=O)cc12, C14H14O2**

Harmonic vibrations (cm^-1): 28, 54, 66, 82, 99, 114, 167, 188, 209, 262, 294, 308, 354, 390, 439, 459, 492, 517, 532, 539, 584, 597, 643, 676, 716, 751, 766, 794, 798, 844, 869, 882, 916, 920, 947, 971, 980, 987, 1031, 1039, 1070, 1087, 1098, 1109, 1152, 1180, 1211, 1229, 1248, 1265, 1285, 1286, 1356, 1375, 1408, 1409, 1413, 1418, 1480, 1481, 1488, 1491, 1504, 1505, 1519, 1556, 1632, 1645, 1674, 1821, 3039, 3043, 3066, 3083, 3117, 3123, 3142, 3170, 3179, 3182, 3183, 3200, 3210, 3231
Zero-point energy: 153.9 kcal/mol
Entropy at 298.15 K (vibrations below 60 cm^-1 counted as 60): 504.6 J/(mol K)
Rotational constants (GHz): 0.920, 0.369, 0.277

30
C14H14O2
H 3.487 1.639 3.806
H 3.470 3.014 2.668
C 2.163 1.405 2.168
H -3.620 -0.946 -3.081
H 1.176 -0.563 0.408
H -1.592 -2.968 1.169
C -2.428 0.604 -2.236
H -3.002 1.410 -2.672
C -0.922 -1.486 -1.079
C -0.546 -0.128 -0.845
C 3.432 1.932 2.764
C 0.889 1.521 0.170
H 0.435 3.589 -0.204
C -1.310 0.919 -1.426
C -0.177 -2.621 -0.430
C 0.141 2.568 -0.397
H -2.296 -2.770 -2.062
C -2.012 -1.742 -1.878
C -0.526 -2.777 1.052
H 0.899 -2.479 -0.544
C 0.575 0.209 -0.045
H -0.425 -3.542 -0.958
O 1.394 0.655 2.698
H -0.286 -1.876 1.615
C -0.937 2.264 -1.186
O 2.006 1.903 0.908
C -2.769 -0.703 -2.460
H 0.021 -3.610 1.492
H 4.280 1.521 2.219
H -1.522 3.056 -1.635

**C[C@@H]([C@@H]1CCC[C@@H]2CCC[C@H]2C1)[C@@H]1CN[C@H]2O[C@@H](F)[C@@H]12, C17H28FNO**

Harmonic vibrations (cm^-1): 12, 38, 50, 60, 84, 104, 132, 145, 157, 202, 220, 234, 266, 285, 305, 318, 344, 356, 381, 412, 447, 465, 475, 489, 526, 557, 563, 619, 630, 643, 707, 773, 776, 783, 810, 822, 858, 866, 874, 887, 897, 899, 918, 934, 946, 960, 970, 979, 998, 1009, 1018, 1026, 1036, 1052, 1063, 1076, 1093, 1099, 1105, 1116, 1125, 1132, 1146, 1150, 1164, 1167, 1195, 1207, 1221, 1233, 1238, 1247, 1262, 1266, 1280, 1282, 1286, 1293, 1296, 1302, 1315, 1328, 1329, 1336, 1343, 1344, 1355, 1356, 1368, 1371, 1380, 1387, 1390, 1393, 1398, 1410, 1411, 1423, 1429, 1459, 1486, 1492, 1493, 1496, 1498, 1503, 1512, 1518, 1521, 1530, 2975, 2986, 2993, 3000, 3004, 3009, 3024, 3026, 3028, 3032, 3033, 3036, 3054, 3062, 3067, 3072, 3077, 3080, 3082, 3086, 3090, 3110, 3111, 3111, 3122, 3135, 3138, 3570
Zero-point energy: 273.1 kcal/mol
Entropy at 298.15 K (vibrations below 60 cm^-1 counted as 60): 573.6 J/(mol K)
Rotational constants (GHz): 0.602, 0.200, 0.169

48
C17H28FNO
H 2.073 -2.171 -2.251
H -0.175 1.532 1.077
C 0.910 -0.523 -2.970
H -0.133 2.000 -2.767
C -0.386 0.807 1.859
H 2.878 2.049 -2.887
H -2.647 0.442 4.331
H 0.428 2.381 3.106
H -0.452 1.337 5.105
H 1.729 2.279 -4.185
H 0.139 -3.764 -2.003
H 1.526 0.152 -1.027
C -1.875 0.858 2.215
H -1.039 0.961 -0.590
C -0.636 0.041 -1.016
H -0.969 -2.450 -2.303
H 1.161 -2.304 -0.139
H 1.162 -0.455 1.165
H 0.433 -2.573 2.159
H -1.361 -0.260 -1.778
H -2.477 0.076 1.762
C 0.302 1.296 3.147
H -1.098 -1.860 2.660
C 0.101 -2.343 -0.411
H 0.011 -0.387 -3.586
C -1.933 1.012 3.743
F -1.739 3.216 1.567
C -0.580 -1.041 0.068
C 0.093 -0.573 1.380
O -2.447 2.390 3.583
C -2.499 2.255 2.192
H -0.320 -3.172 0.158
C -0.045 -1.644 2.462
C 0.689 0.327 -1.716
H -1.619 -1.292 0.309
C 1.948 1.671 -3.309
H 0.981 2.492 -1.501
H 1.280 0.836 3.290
C 0.809 1.744 -2.275
H -3.507 2.362 1.792
H 1.172 -2.506 -3.716
C 1.107 -2.011 -2.743
H 3.019 -0.229 -3.267
C 0.021 -2.684 -1.902
C 2.084 0.171 -3.665
N -0.611 0.885 4.216
H 0.401 -1.322 3.400
H 2.092 -0.009 -4.740

**C[C@@H]([C@@H]1CCC[C@H]2CCC[C@@H]2C1)[C@@H]1CN[C@H]2O[C@@H](F)[C@H]12, C17H28FNO**

Harmonic vibrations (cm^-1): 23, 40, 47, 80, 88, 125, 126, 158, 166, 180, 210, 224, 234, 249, 287, 324, 324, 346, 362, 373, 441, 448, 481, 506, 523, 537, 558, 565, 605, 636, 654, 728, 790, 803, 817, 842, 852, 864, 874, 891, 898, 918, 926, 928, 938, 954, 973, 987, 1000, 1007, 1025, 1028, 1041, 1053, 1059, 1075, 1086, 1099, 1103, 1106, 1129, 1133, 1150, 1159, 1173, 1178, 1204, 1209, 1222, 1230, 1237, 1248, 1255, 1256, 1268, 1273, 1291, 1302, 1306, 1319, 1324, 1328, 1331, 1337, 1343, 1346, 1358, 1367, 1375, 1382, 1387, 1388, 1401, 1402, 1408, 1415, 1421, 1423, 1459, 1482, 1485, 1490, 1494, 1496, 1497, 1506, 1508, 1511, 1515, 1515, 2989, 2991, 2995, 3000, 3008, 3013, 3017, 3020, 3028, 3030, 3037, 3039, 3041, 3045, 3050, 3055, 3056, 3069, 3076, 3080, 3089, 3090, 3090, 3104, 3105, 3114, 3123, 3555
Zero-point energy: 272.7 kcal/mol
Entropy at 298.15 K (vibrations below 60 cm^-1 counted as 60): 576.1 J/(mol K)
Rotational constants (GHz): 0.831, 0.139, 0.135

48
C17H28FNO
H 2.101 2.575 2.251
H 0.571 2.558 1.377
H -4.804 -1.716 0.941
H 1.636 -1.186 1.129
H -2.502 -0.517 1.146
H -1.007 -3.873 1.277
C 2.192 1.434 0.366
C 1.792 -0.041 -1.626
C 1.652 2.621 1.260
H 3.956 2.564 0.490
C 2.578 3.537 -0.641
H -4.164 0.204 -0.472
H -1.025 -0.519 -1.510
H 0.439 -2.546 2.535
H -1.571 0.943 -0.714
H 3.835 2.293 -2.518
F 5.465 2.407 -1.398
H 1.213 4.523 0.513
H 2.476 -0.769 -1.188
H 2.367 0.580 -2.310
H 1.055 -0.584 -2.216
H -5.361 -2.180 -0.664
C -3.445 -3.079 -0.060
C 3.273 2.265 -0.310
C -1.223 -0.078 -0.527
C 0.621 -1.339 0.758
C -4.475 -1.942 -0.076
H -0.141 0.594 1.171
H 0.591 1.625 -1.035
H -1.427 -2.628 -0.690
N 2.029 3.938 0.614
H -3.457 -3.601 -1.017
C -2.073 -2.393 0.161
C 0.083 0.013 0.268
H 1.828 3.472 -1.436
O 3.809 4.007 -1.307
C 1.131 0.808 -0.541
C -2.346 -0.876 0.121
H 0.709 -2.040 -0.077
C -3.679 -0.761 -0.619
H -0.598 -1.148 2.508
C -0.212 -1.959 1.886
H -2.106 -2.914 2.241
H -3.656 -3.820 0.712
H 2.616 0.665 1.013
H -3.508 -0.890 -1.693
C 4.135 2.626 -1.525
C -1.371 -2.854 1.433

**O=C(O)N(c1ccc(Cl)cc1)C(F)(F)F, C8H5ClF3NO2**

Harmonic vibrations (cm^-1): 18, 23, 53, 89, 97, 162, 170, 248, 286, 353, 361, 390, 415, 421, 467, 508, 534, 558, 569, 614, 650, 666, 731, 743, 785, 786, 836, 850, 965, 983, 985, 1038, 1059, 1118, 1120, 1189, 1209, 1219, 1245, 1297, 1308, 1323, 1347, 1432, 1440, 1534, 1626, 1646, 1835, 3199, 3204, 3219, 3220, 3799
Zero-point energy: 80.0 kcal/mol
Entropy at 298.15 K (vibrations below 60 cm^-1 counted as 60): 481.6 J/(mol K)
Rotational constants (GHz): 1.161, 0.287, 0.262

20
C8H5ClF3NO2
N 0.798 0.577 0.972
H 0.457 -1.724 -2.982
C 1.067 1.975 0.993
H -1.842 0.694 0.672
O 0.637 -1.412 1.992
C -0.036 -1.193 -2.181
C 1.008 -0.129 2.144
F 2.311 2.233 1.362
C -2.081 -0.372 -1.178
Cl -2.328 -1.729 -3.494
O 1.469 0.331 3.152
H 1.768 -0.746 -1.101
C -1.417 -1.050 -2.192
C 0.035 0.025 -0.113
H 0.823 -1.832 2.839
F 0.254 2.639 1.816
C 0.693 -0.648 -1.133
H -3.156 -0.271 -1.210
F 0.886 2.465 -0.229
C -1.346 0.167 -0.131